Reaction enthalpies from bond strengths, calculated (isolated molecules, 298.15 K, bond dissociation enthalpies in kcal/mol, machine-learned potential, ±0.5 kcal/mol):

CN(C)c1ccc(C(N)=O)o1 + hydrogen ([H][H]) → 2-dimethylaminofuran (CN(C)c1ccco1) + formamide (NC=O)
Broken: C-C in CN(C)c1ccc(C(N)=O)o1 111.4, H-H in hydrogen ([H][H]) 104.1
Formed: C-H in 2-dimethylaminofuran (CN(C)c1ccco1) 120.1, C-H in formamide (NC=O) 93.8
ΔH = 215.5 - 213.9 = 1.6 kcal/mol